**Bond dissociation enthalpies of CN(C)c1cccc2ccc(C(=O)O)cc12 (calculated, gas phase, 298.15 K, ±0.6 kcal/mol)**

bond: radicals formed; bond dissociation enthalpy (kcal/mol)
C-H: CN(C)c1cccc2c[c]c(C(=O)O)cc12 + [H] (hydrogen atom); 114.1
C-H: CN(C)c1cc[c]c2ccc(C(=O)O)cc12 + [H] (hydrogen atom); 113.8
C-H: CN(C)c1cccc2[c]cc(C(=O)O)cc12 + [H] (hydrogen atom); 113.3
C-H: CN(C)c1cccc2ccc(C(=O)O)[c]c12 + [H] (hydrogen atom); 113.0
C-H: CN(C)c1[c]ccc2ccc(C(=O)O)cc12 + [H] (hydrogen atom); 112.5
C-H: CN(C)c1c[c]cc2ccc(C(=O)O)cc12 + [H] (hydrogen atom); 112.2
O-H: CN(C)c1cccc2ccc(C([O])=O)cc12 + [H] (hydrogen atom); 109.2
C-O: CN(C)c1cccc2ccc([C]=O)cc12 + [OH] (hydroxyl radical); 109.2
C-C: CN(C)c1cccc2cc[c]cc12 + O=[C]O; 107.4
C-N: C[N]C + O=C(O)c1ccc2ccc[c]c2c1; 94.3
C-H: [CH2]N(C)c1cccc2ccc(C(=O)O)cc12 + [H] (hydrogen atom); 92.1
C-N: [CH3] (methyl radical) + C[N]c1cccc2ccc(C(=O)O)cc12; 66.4